**Computed conformers (isolated molecules, atoms numbered as in the SMILES, hydrogens last, ±0.1 kcal/mol)**

N[C@@H]1C[C@H](C(F)F)CC[C@H]1F:

conformer: shape | ΔE (kcal/mol)
- 1: H12-N1-C2-C3 -63°; C3-C4-C5-F6 59°; N1 on C2 equatorial; C5 on C4 equatorial; F11 on C10 equatorial | 0.00
- 2: H12-N1-C2-C3 -52°; C3-C4-C5-F6 52°; N1 on C2 axial; C5 on C4 axial; F11 on C10 axial | 1.45
- 3: H12-N1-C2-C3 -62°; C3-C4-C5-F6 178°; N1 on C2 equatorial; C5 on C4 equatorial; F11 on C10 equatorial | 2.86
- 4: H12-N1-C2-C3 -171°; C3-C4-C5-F6 163°; N1 on C2 axial; C5 on C4 axial; F11 on C10 axial | 4.22
- 5: H12-N1-C2-C3 -71°; C3-C4-C5-F6 -79°; N1 on C2 axial; C5 on C4 axial; F11 on C10 axial | 4.72

N[C@@H]1C[C@@H]([C@H](O)Nc2cnc(C/N=C/c3ccccc3)s2)CS1:

- 1: H24-N1-C2-C3 -175°; C3-C4-C5-O6 -54°; C4-C5-O6-H31 179°; C4-C5-N7-C8 -174°; C5-N7-C8-C9 -119° | 0.00
- 2: H24-N1-C2-C3 67°; C3-C4-C5-O6 -177°; C4-C5-O6-H31 -177°; C4-C5-N7-C8 -177°; C5-N7-C8-C9 19° | 0.08
- 3: H24-N1-C2-C3 63°; C3-C4-C5-O6 -61°; C4-C5-O6-H31 177°; C4-C5-N7-C8 -176°; C5-N7-C8-C9 -130° | 0.13
- 4: H24-N1-C2-C3 -63°; C3-C4-C5-O6 -63°; C4-C5-O6-H31 -175°; C4-C5-N7-C8 43°; C5-N7-C8-C9 -127° | 0.95
- 5: H24-N1-C2-C3 158°; C3-C4-C5-O6 58°; C4-C5-O6-H31 -81°; C4-C5-N7-C8 -160°; C5-N7-C8-C9 -22° | 2.45

N[C@@H]1C[C@@H]([C@H](O)Nc2cnc(C/N=C\c3ccccc3)s2)CS1:

- 1: H24-N1-C2-C3 -178°; C3-C4-C5-O6 -60°; C4-C5-O6-H31 179°; C4-C5-N7-C8 -177°; C5-N7-C8-C9 -122° | 0.00
- 2: H24-N1-C2-C3 66°; C3-C4-C5-O6 -57°; C4-C5-O6-H31 -64°; C4-C5-N7-C8 68°; C5-N7-C8-C9 88° | 0.58
- 3: H24-N1-C2-C3 -178°; C3-C4-C5-O6 57°; C4-C5-O6-H31 -177°; C4-C5-N7-C8 -65°; C5-N7-C8-C9 126° | 1.17
- 4: H24-N1-C2-C3 -175°; C3-C4-C5-O6 -64°; C4-C5-O6-H31 -177°; C4-C5-N7-C8 45°; C5-N7-C8-C9 -128° | 1.30
- 5: H24-N1-C2-C3 64°; C3-C4-C5-O6 -61°; C4-C5-O6-H31 175°; C4-C5-N7-C8 -177°; C5-N7-C8-C9 -111° | 1.85